Computed dissociation curves (isolated molecules, molecules kept rigid in the shapes that they have in contact, zero with the same shapes far apart, machine-learned potential, ±0.1 kcal/mol)

N#CC[C@@H]1CO1 and Br, O···Br:

distance (Å)	energy (kcal/mol)
2.85	-1.6
3.05	-4.8
3.25	-5.6
3.45	-5.2
3.65	-4.4
3.95	-3.2
4.25	-2.2
4.75	-1.1
5.25	-0.6
6.25	-0.2
7.25	0.0
9.25	0.0

C=C/C=C/Br and CNC(C)=O, Br···C:

distance (Å)	energy (kcal/mol)
3.66	-3.7
3.86	-5.5
4.06	-5.9
4.26	-5.7
4.46	-5.1
4.76	-4.2
5.06	-3.3
5.56	-2.2
6.06	-1.5
7.06	-0.7
8.06	-0.4
10.06	-0.1